Computed bond lengths and angles (isolated molecules, atoms numbered as in the SMILES, hydrogens last)

NC(=O)c1ccc2cccc(S)c2c1

bond,length (Å)
N1-C2,1.365
C2=O3,1.216
C2-C4,1.496
C4:C5,1.414
C5:C6,1.368
C6:C7,1.418
C7:C8,1.416
C8:C9,1.369
C9:C10,1.411
C10:C11,1.374
C11-S12,1.774
C11:C13,1.428
C13:C14,1.415
C14:C4,1.375
C13:C7,1.420
N1-H15,1.004
N1-H16,1.002
C5-H17,1.080
C6-H18,1.082
C8-H19,1.082
C9-H20,1.081
C10-H21,1.081
S12-H22,1.339
C14-H23,1.080

angle,value (degrees)
N1-C2-O3,122.1
N1-C2-C4,116.4
O3-C2-C4,121.5
C2-C4-C5,117.2
C2-C4-C14,122.7
C5-C4-C14,120.1
C4-C5-C6,120.0
C5-C6-C7,121.1
C6-C7-C8,121.2
C6-C7-C13,119.1
C8-C7-C13,119.7
C7-C8-C9,120.5
C8-C9-C10,120.3
C9-C10-C11,120.8

NC(=O)c1cccc2ccc(C(=O)O)cc12

bond,length (Å)
N1-C2,1.364
C2=O3,1.216
C2-C4,1.499
C4:C5,1.376
C5:C6,1.410
C6:C7,1.369
C7:C8,1.416
C8:C9,1.418
C9:C10,1.366
C10:C11,1.414
C11-C12,1.483
C12=O13,1.206
C12-O14,1.347
C11:C15,1.374
C15:C16,1.418
C16:C4,1.428
C16:C8,1.420
N1-H17,1.002
N1-H18,1.004
C5-H19,1.081
C6-H20,1.080
C7-H21,1.082
C9-H22,1.082
C10-H23,1.080
O14-H24,0.965
C15-H25,1.078

angle,value (degrees)
N1-C2-O3,122.1
N1-C2-C4,114.8
O3-C2-C4,123.1
C2-C4-C5,119.2
C2-C4-C16,120.7
C5-C4-C16,120.1
C4-C5-C6,121.1
C5-C6-C7,120.0
C6-C7-C8,120.7
C7-C8-C9,120.7
C7-C8-C16,119.7
C9-C8-C16,119.5
C8-C9-C10,120.8
C9-C10-C11,119.7

NC(=O)c1cccc2ccc(C3CC3)cc12

bond,length (Å)
N1-C2,1.366
C2=O3,1.218
C2-C4,1.497
C4:C5,1.377
C5:C6,1.410
C6:C7,1.369
C7:C8,1.416
C8:C9,1.415
C9:C10,1.369
C10:C11,1.416
C11-C12,1.483
C12-C13,1.509
C13-C14,1.495
C11:C15,1.377
C15:C16,1.416
C16:C4,1.430
C16:C8,1.421
C14-C12,1.510
N1-H17,1.004
N1-H18,1.002
C5-H19,1.082
C6-H20,1.080
C7-H21,1.082
C9-H22,1.082
C10-H23,1.082
C12-H24,1.081
C13-H25,1.080
C13-H26,1.079
C14-H27,1.080
C14-H28,1.079
C15-H29,1.079

angle,value (degrees)
N1-C2-O3,121.7
N1-C2-C4,114.7
O3-C2-C4,123.6
C2-C4-C5,119.0
C2-C4-C16,120.9
C5-C4-C16,120.1
C4-C5-C6,121.3
C5-C6-C7,119.7
C6-C7-C8,120.7
C7-C8-C9,121.1
C7-C8-C16,120.0
C9-C8-C16,118.9
C8-C9-C10,120.8
C9-C10-C11,120.9

NC(=O)c1cccc2ccc(S)cc12

bond,length (Å)
N1-C2,1.366
C2=O3,1.218
C2-C4,1.498
C4:C5,1.378
C5:C6,1.408
C6:C7,1.369
C7:C8,1.414
C8:C9,1.417
C9:C10,1.366
C10:C11,1.416
C11-S12,1.761
C11:C13,1.374
C13:C14,1.418
C14:C4,1.429
C14:C8,1.421
N1-H15,1.002
N1-H16,1.004
C5-H17,1.081
C6-H18,1.080
C7-H19,1.082
C9-H20,1.082
C10-H21,1.082
S12-H22,1.336
C13-H23,1.079

angle,value (degrees)
N1-C2-O3,121.7
N1-C2-C4,114.8
O3-C2-C4,123.5
C2-C4-C5,119.0
C2-C4-C14,121.0
C5-C4-C14,120.0
C4-C5-C6,121.4
C5-C6-C7,119.7
C6-C7-C8,120.7
C7-C8-C9,120.8
C7-C8-C14,120.1
C9-C8-C14,119.1
C8-C9-C10,121.1
C9-C10-C11,119.8

NC(=O)c1cccc2ccc([N+](=O)[O-])cc12

bond,length (Å)
N1-C2,1.364
C2=O3,1.216
C2-C4,1.499
C4:C5,1.376
C5:C6,1.410
C6:C7,1.368
C7:C8,1.416
C8:C9,1.418
C9:C10,1.367
C10:C11,1.407
C11-N12,1.470
N12=O13,1.220
N12-O14,1.224
C11:C15,1.367
C15:C16,1.418
C16:C4,1.428
C16:C8,1.421
N1-H17,1.002
N1-H18,1.005
C5-H19,1.081
C6-H20,1.080
C7-H21,1.082
C9-H22,1.081
C10-H23,1.078
C15-H24,1.077

angle,value (degrees)
N1-C2-O3,122.2
N1-C2-C4,114.9
O3-C2-C4,122.8
C2-C4-C5,119.4
C2-C4-C16,120.6
C5-C4-C16,119.9
C4-C5-C6,121.2
C5-C6-C7,120.0
C6-C7-C8,120.6
C7-C8-C9,120.6
C7-C8-C16,119.7
C9-C8-C16,119.7
C8-C9-C10,121.1
C9-C10-C11,118.1

NCc1ccc2cccc(C3CC3)c2c1

bond,length (Å)
N1-C2,1.463
C2-C3,1.504
C3:C4,1.417
C4:C5,1.368
C5:C6,1.418
C6:C7,1.416
C7:C8,1.369
C8:C9,1.412
C9:C10,1.375
C10-C11,1.489
C11-C12,1.508
C12-C13,1.503
C10:C14,1.428
C14:C15,1.419
C15:C3,1.373
C14:C6,1.418
C13-C11,1.500
N1-H16,1.011
N1-H17,1.012
C2-H18,1.092
C2-H19,1.095
C4-H20,1.081
C5-H21,1.082
C7-H22,1.082
C8-H23,1.081
C9-H24,1.081
C11-H25,1.083
C12-H26,1.080
C12-H27,1.080
C13-H28,1.079
C13-H29,1.079
C15-H30,1.082

angle,value (degrees)
N1-C2-C3,110.4
C2-C3-C4,119.5
C2-C3-C15,121.1
C4-C3-C15,119.4
C3-C4-C5,120.4
C4-C5-C6,121.0
C5-C6-C7,121.5
C5-C6-C14,119.0
C7-C6-C14,119.5
C6-C7-C8,120.3
C7-C8-C9,120.2
C8-C9-C10,121.5
C9-C10-C11,121.4
C9-C10-C14,119.0